## Effects of one substituent, computed (gas phase, 298.15 K, ±0.6 kcal/mol)

### Deprotonation enthalpy

substituent  molecule                      product                          deprotonation enthalpy (kcal/mol)
hydroxy      O=C(CO)Nc1cccc(Cc2ccccc2)c1   O=C(CO)[N-]c1cccc(Cc2ccccc2)c1   338.2
mercapto     O=C(CS)Nc1cccc(Cc2ccccc2)c1   O=C(CS)[N-]c1cccc(Cc2ccccc2)c1   340.8
bromo        O=C(CBr)Nc1cccc(Cc2ccccc2)c1  O=C(CBr)[N-]c1cccc(Cc2ccccc2)c1  341.1
chloro       O=C(CCl)Nc1cccc(Cc2ccccc2)c1  O=C(CCl)[N-]c1cccc(Cc2ccccc2)c1  342.0
fluoro       O=C(CF)Nc1cccc(Cc2ccccc2)c1   O=C(CF)[N-]c1cccc(Cc2ccccc2)c1   344.1
amino        NCC(=O)Nc1cccc(Cc2ccccc2)c1   NCC(=O)[N-]c1cccc(Cc2ccccc2)c1   345.7
methyl       CCC(=O)Nc1cccc(Cc2ccccc2)c1   CCC(=O)[N-]c1cccc(Cc2ccccc2)c1   346.7
H            CC(=O)Nc1cccc(Cc2ccccc2)c1    CC(=O)[N-]c1cccc(Cc2ccccc2)c1    346.9

### Hydrogenation of the C#C bond to C=C with [H][H]

substituent     molecule        product         reaction enthalpy (kcal/mol)
methylsulfinyl  CS(=O)C#CCF     CS(=O)C=CCF     -50.4
formyl          O=CC#CCF        O=CC=CCF        -48.4
cyanomethyl     N#CCC#CCF       N#CCC=CCF       -46.3
cyano           N#CC#CCF        N#CC=CCF        -46.1
fluoromethyl    FCC#CCF         FCC=CCF         -45.6
chloromethyl    FCC#CCCl        FCC=CCCl        -44.9
methoxymethyl   COCC#CCF        COCC=CCF        -43.5
benzyl          FCC#CCc1ccccc1  FCC=CCc1ccccc1  -42.8

### Proton affinity

substituent  molecule                    product                         proton affinity (kcal/mol)
formyl       O=Cc1ccc2ccc(F)nc2c1        O=Cc1ccc2ccc(F)[nH+]c2c1        212.0
acetyl       CC(=O)c1ccc2ccc(F)nc2c1     CC(=O)c1ccc2ccc(F)[nH+]c2c1     214.6
mercapto     Fc1ccc2ccc(S)cc2n1          Fc1ccc2ccc(S)cc2[nH+]1          218.1
methyl       Cc1ccc2ccc(F)nc2c1          Cc1ccc2ccc(F)[nH+]c2c1          220.0
isopropyl    CC(C)c1ccc2ccc(F)nc2c1      CC(C)c1ccc2ccc(F)[nH+]c2c1      220.9
cyclopropyl  Fc1ccc2ccc(C3CC3)cc2n1      Fc1ccc2ccc(C3CC3)cc2[nH+]1      221.9
benzyl       Fc1ccc2ccc(Cc3ccccc3)cc2n1  Fc1ccc2ccc(Cc3ccccc3)cc2[nH+]1  222.0
amino        Nc1ccc2ccc(F)nc2c1          Nc1ccc2ccc(F)[nH+]c2c1          225.4